Bond dissociation enthalpies, calculated (gas phase, 298.15 K, machine-learned potential, ±2 kJ/mol):

CC(=O)Nc1cc(C(=O)O)on1

| bond | radicals formed | bond dissociation enthalpy (kJ/mol) |
| --- | --- | --- |
| C-C | methyl radical ([CH3]) + O=[C]Nc1cc(C(=O)O)on1 | 377.2 |
| C-N | acetyl radical (C[C]=O) + [NH]c1cc(C(=O)O)on1 | 366.3 |
| C-N | CC([NH])=O + O=C(O)c1c[c]no1 | 487.2 |
| C-C | CC(=O)Nc1c[c]on1 + O=[C]O | 453.1 |
| C-O | CC(=O)Nc1cc([C]=O)on1 + hydroxyl radical ([OH]) | 457.8 |
| C-H | [CH2]C(=O)Nc1cc(C(=O)O)on1 + hydrogen atom ([H]) | 410.6 |
| N-H | CC(=O)[N]c1cc(C(=O)O)on1 + hydrogen atom ([H]) | 433.3 |
| C-H | CC(=O)Nc1[c]c(C(=O)O)on1 + hydrogen atom ([H]) | 514.5 |
| O-H | CC(=O)Nc1cc(C([O])=O)on1 + hydrogen atom ([H]) | 465.9 |

COC(=O)N1CCC(N(C)C)CC1=O

| bond | radicals formed | bond dissociation enthalpy (kJ/mol) |
| --- | --- | --- |
| C-O | methyl radical ([CH3]) + CN(C)C1CCN(C([O])=O)C(=O)C1 | 344.6 |
| C-O | methoxy radical (C[O]) + CN(C)C1CCN([C]=O)C(=O)C1 | 401.7 |
| C-N | CO[C]=O + CN(C)C1CC[N]C(=O)C1 | 403.9 |
| C-N | COC(=O)N1CC[CH]CC1=O + C[N]C | 320.4 |
| C-N | C[N]C1CCN(C(=O)OC)C(=O)C1 + methyl radical ([CH3]) | 323.9 |
| C-H | [CH2]OC(=O)N1CCC(N(C)C)CC1=O + hydrogen atom ([H]) | 413.7 |
| C-H | COC(=O)N1[CH]CC(N(C)C)CC1=O + hydrogen atom ([H]) | 395.1 |
| C-H | COC(=O)N1C[CH]C(N(C)C)CC1=O + hydrogen atom ([H]) | 413.6 |
| C-H | COC(=O)N1CC[C](N(C)C)CC1=O + hydrogen atom ([H]) | 380.4 |
| C-H | [CH2]N(C)C1CCN(C(=O)OC)C(=O)C1 + hydrogen atom ([H]) | 385.6 |
| C-H | COC(=O)N1CCC(N(C)C)[CH]C1=O + hydrogen atom ([H]) | 388.1 |

CP(C)c1cnc2c(C(=O)OC(C)(S)S(N)(=O)=O)[nH]cc2c1

| bond | radicals formed | bond dissociation enthalpy (kJ/mol) |
| --- | --- | --- |
| C-P | methyl radical ([CH3]) + C[P]c1cnc2c(C(=O)OC(C)(S)S(N)(=O)=O)[nH]cc2c1 | 297.2 |
| C-P | C[P]C + CC(S)(OC(=O)c1[nH]cc2c[c]cnc12)S(N)(=O)=O | 366.2 |
| C-C | CP(C)c1cnc2[c][nH]cc2c1 + CC(S)(O[C]=O)S(N)(=O)=O | 523.9 |
| C-O | CP(C)c1cnc2c([C]=O)[nH]cc2c1 + CC([O])(S)S(N)(=O)=O | 404.4 |
| C-O | CP(C)c1cnc2c(C([O])=O)[nH]cc2c1 + C[C](S)S(N)(=O)=O | 345.1 |
| C-C | CP(C)c1cnc2c(C(=O)O[C](S)S(N)(=O)=O)[nH]cc2c1 + methyl radical ([CH3]) | 367.6 |
| C-S | C[C](OC(=O)c1[nH]cc2cc(P(C)C)cnc12)S(N)(=O)=O + sulfanyl radical ([SH]) | 305.3 |
| C-S | C[C](S)OC(=O)c1[nH]cc2cc(P(C)C)cnc12 + N[S](=O)=O | 288.2 |
| N-S | CP(C)c1cnc2c(C(=O)OC(C)(S)[S](=O)=O)[nH]cc2c1 + amino radical ([NH2]) | 337.9 |
| C-H | [CH2]P(C)c1cnc2c(C(=O)OC(C)(S)S(N)(=O)=O)[nH]cc2c1 + hydrogen atom ([H]) | 406.1 |
| C-H | CP(C)c1[c]nc2c(C(=O)OC(C)(S)S(N)(=O)=O)[nH]cc2c1 + hydrogen atom ([H]) | 444.4 |
| C-H | [CH2]C(S)(OC(=O)c1[nH]cc2cc(P(C)C)cnc12)S(N)(=O)=O + hydrogen atom ([H]) | 428.6 |
| S-H | CP(C)c1cnc2c(C(=O)OC(C)([S])S(N)(=O)=O)[nH]cc2c1 + hydrogen atom ([H]) | 366.6 |
| N-H | CP(C)c1cnc2c(C(=O)OC(C)(S)S([NH])(=O)=O)[nH]cc2c1 + hydrogen atom ([H]) | 462.8 |
| N-H | CP(C)c1cnc2c(c1)=C[N]C=2C(=O)OC(C)(S)S(N)(=O)=O + hydrogen atom ([H]) | 381.8 |
| C-H | CP(C)c1cnc2c(C(=O)OC(C)(S)S(N)(=O)=O)[nH][c]c2c1 + hydrogen atom ([H]) | 501.8 |
| C-H | CP(C)c1[c]c2c[nH]c(C(=O)OC(C)(S)S(N)(=O)=O)c2nc1 + hydrogen atom ([H]) | 469.6 |

C1=CCN(C2CC2)C=C1

| bond | radicals formed | bond dissociation enthalpy (kJ/mol) |
| --- | --- | --- |
| C-N | C1=CC[N]C=C1 + [CH]1CC1 | 301.0 |
| C-H | [C]1=CCN(C2CC2)C=C1 + hydrogen atom ([H]) | 465.1 |
| C-H | [C]1=CC=CN(C2CC2)C1 + hydrogen atom ([H]) | 468.8 |
| C-H | [CH]1C=CC=CN1C1CC1 + hydrogen atom ([H]) | 287.7 |
| C-H | C1=CCN([C]2CC2)C=C1 + hydrogen atom ([H]) | 411.2 |
| C-H | [CH]1CC1N1C=CC=CC1 + hydrogen atom ([H]) | 457.9 |
| C-H | [C]1=CC=CCN1C1CC1 + hydrogen atom ([H]) | 456.8 |
| C-H | [C]1=CN(C2CC2)CC=C1 + hydrogen atom ([H]) | 483.0 |